Conformers, calculated (gas phase, atoms numbered as in the SMILES, hydrogens last, ±0.4 kJ/mol)

O=C(Nc1ccc[nH]1)[C@@H]1C[C@H]2CCc3ccncc3C[C@H]2N1:

| conformer | shape | energy above the lowest (kJ/mol) |
| --- | --- | --- |
| 1 | O1-C2-N3-C4 1°; C2-N3-C4-C5 178°; O1-C2-C9-C10 -57°; hydrogen bond N3-H···N22 2.08 Å; hydrogen bond N8-H···O1 2.03 Å | 0.00 |
| 2 | O1-C2-N3-C4 1°; C2-N3-C4-C5 179°; O1-C2-C9-C10 -69°; hydrogen bond N3-H···N22 2.12 Å; hydrogen bond N8-H···O1 2.03 Å | 13.65 |
| 3 | O1-C2-N3-C4 -3°; C2-N3-C4-C5 -176°; O1-C2-C9-C10 94°; hydrogen bond N8-H···O1 2.04 Å; hydrogen bond N22-H···O1 2.14 Å | 19.73 |
| 4 | O1-C2-N3-C4 -2°; C2-N3-C4-C5 -178°; O1-C2-C9-C10 100°; hydrogen bond N8-H···O1 2.04 Å | 21.00 |
| 5 | O1-C2-N3-C4 -2°; C2-N3-C4-C5 -179°; O1-C2-C9-C10 106°; hydrogen bond N8-H···O1 2.04 Å | 23.58 |

O=C(Nc1ccc[nH]1)C1CCCC1:

| conformer | shape | energy above the lowest (kJ/mol) |
| --- | --- | --- |
| 1 | O1-C2-N3-C4 0°; C2-N3-C4-C5 180°; O1-C2-C9-C10 53°; hydrogen bond N8-H···O1 2.02 Å | 0.00 |
| 2 | O1-C2-N3-C4 0°; C2-N3-C4-C5 -180°; O1-C2-C9-C10 58°; hydrogen bond N8-H···O1 2.02 Å | 0.62 |
| 3 | O1-C2-N3-C4 -2°; C2-N3-C4-C5 -180°; O1-C2-C9-C10 91°; hydrogen bond N8-H···O1 2.03 Å | 2.33 |
| 4 | O1-C2-N3-C4 1°; C2-N3-C4-C5 177°; O1-C2-C9-C10 138°; hydrogen bond N8-H···O1 2.02 Å | 7.13 |

O=C(Nc1ccc[nH]1)N[C@@]12[C@@H](CCC[C@@H]1Cl)C[C@H]1CCS[C@H]12:

| conformer | shape | energy above the lowest (kJ/mol) |
| --- | --- | --- |
| 1 | O1-C2-N3-C4 -170°; C2-N3-C4-C5 69°; O1-C2-N9-C10 13°; C2-N9-C10-C11 -66°; N9 on C10 equatorial; C22 on C10 axial; C17 on C11 equatorial; Cl16 on C15 equatorial | 0.00 |
| 2 | O1-C2-N3-C4 7°; C2-N3-C4-C5 171°; O1-C2-N9-C10 -142°; C2-N9-C10-C11 139°; N9 on C10 equatorial; C22 on C10 axial; C17 on C11 equatorial; Cl16 on C15 equatorial; hydrogen bond N8-H···O1 2.02 Å | 12.23 |
| 3 | O1-C2-N3-C4 -4°; C2-N3-C4-C5 -176°; O1-C2-N9-C10 -9°; C2-N9-C10-C11 178°; hydrogen bond N8-H···O1 2.02 Å | 21.36 |
| 4 | O1-C2-N3-C4 -2°; C2-N3-C4-C5 -177°; O1-C2-N9-C10 160°; C2-N9-C10-C11 -174°; hydrogen bond N8-H···O1 2.01 Å | 21.91 |
| 5 | O1-C2-N3-C4 2°; C2-N3-C4-C5 178°; O1-C2-N9-C10 9°; C2-N9-C10-C11 171°; hydrogen bond N8-H···O1 2.02 Å | 22.29 |

O=C(Nc1ccc[nH]1)N[C@@H]1CCc2ccccc21:

| conformer | shape | energy above the lowest (kJ/mol) |
| --- | --- | --- |
| 1 | O1-C2-N3-C4 0°; C2-N3-C4-C5 177°; O1-C2-N9-C10 -156°; C2-N9-C10-C11 54°; hydrogen bond N8-H···O1 2.01 Å | 0.00 |
| 2 | O1-C2-N3-C4 0°; C2-N3-C4-C5 -179°; O1-C2-N9-C10 -11°; C2-N9-C10-C11 -74°; hydrogen bond N8-H···O1 2.02 Å | 0.76 |
| 3 | O1-C2-N3-C4 3°; C2-N3-C4-C5 178°; O1-C2-N9-C10 11°; C2-N9-C10-C11 -156°; hydrogen bond N8-H···O1 2.02 Å | 1.02 |
| 4 | O1-C2-N3-C4 6°; C2-N3-C4-C5 174°; O1-C2-N9-C10 8°; C2-N9-C10-C11 -81°; hydrogen bond N8-H···O1 2.02 Å | 2.07 |
| 5 | O1-C2-N3-C4 2°; C2-N3-C4-C5 180°; O1-C2-N9-C10 13°; C2-N9-C10-C11 -164°; hydrogen bond N8-H···O1 2.02 Å | 3.81 |

O=C(Nc1ccc[nH]1)c1cc(OCCNC2CCCCC2)ncn1:

| conformer | shape | energy above the lowest (kJ/mol) |
| --- | --- | --- |
| 1 | O1-C2-N3-C4 0°; C2-N3-C4-C5 179°; O1-C2-C9-C10 0°; C10-C11-O12-C13 -179°; C11-O12-C13-C14 82°; N15 on C16 equatorial; hydrogen bond N8-H···O1 2.05 Å | 0.00 |
| 2 | O1-C2-N3-C4 -1°; C2-N3-C4-C5 -180°; O1-C2-C9-C10 0°; C10-C11-O12-C13 -178°; C11-O12-C13-C14 80°; hydrogen bond N8-H···O1 2.05 Å | 25.37 |
| 3 | O1-C2-N3-C4 0°; C2-N3-C4-C5 178°; O1-C2-C9-C10 -2°; C10-C11-O12-C13 180°; C11-O12-C13-C14 -83°; hydrogen bond N8-H···O1 2.04 Å | 26.42 |
| 4 | O1-C2-N3-C4 0°; C2-N3-C4-C5 -179°; O1-C2-C9-C10 1°; C10-C11-O12-C13 180°; C11-O12-C13-C14 -83°; hydrogen bond N8-H···O1 2.04 Å | 26.56 |
| 5 | O1-C2-N3-C4 0°; C2-N3-C4-C5 2°; O1-C2-C9-C10 1°; C10-C11-O12-C13 -176°; C11-O12-C13-C14 75°; N15 on C16 equatorial; hydrogen bond N3-H···N24 2.13 Å | 26.75 |

O=C(Nc1ccc[nH]1)c1ccnnn1:

| conformer | shape | energy above the lowest (kJ/mol) |
| --- | --- | --- |
| 1 | O1-C2-N3-C4 0°; C2-N3-C4-C5 -180°; O1-C2-C9-C10 0°; hydrogen bond N8-H···O1 2.06 Å | 0.00 |
| 2 | O1-C2-N3-C4 0°; C2-N3-C4-C5 0°; O1-C2-C9-C10 0° | 20.15 |